## Conformers of CN(C)CC(=O)NC1CC1 (calculated, isolated molecules, atoms numbered as in the SMILES, hydrogens last, machine-learned potential, ±0.4 kJ/mol)

conformer  shape                                                                                                   energy above the lowest (kJ/mol)
1          C1-N2-C4-C5 -76°; N2-C4-C5-O6 158°; C4-C5-N7-C8 -176°; C5-N7-C8-C9 -142°                                0.0
2          C1-N2-C4-C5 -76°; N2-C4-C5-O6 154°; C4-C5-N7-C8 178°; C5-N7-C8-C9 146°                                  0.1
3          C1-N2-C4-C5 162°; N2-C4-C5-O6 155°; C4-C5-N7-C8 179°; C5-N7-C8-C9 -38°; hydrogen bond N7-H···N2 2.19 Å  7.4
4          C1-N2-C4-C5 171°; N2-C4-C5-O6 111°; C4-C5-N7-C8 3°; C5-N7-C8-C9 -78°                                    14.9
5          C1-N2-C4-C5 64°; N2-C4-C5-O6 2°; C4-C5-N7-C8 9°; C5-N7-C8-C9 -148°                                      19.6